## Geometry (calculated, gas phase, Å, at the energy minimum)

### C[C@H]1CN[C@@H]2CS[C@]2(CCCc2ccccc2)C1, C16H23NS

Rotational constants (GHz): 0.813, 0.196, 0.182

41
C[C@H]1CN[C@@H]2CS[C@]2(CCCc2ccccc2)C1
C -0.8387 -3.5801 -3.1422
C 0.1580 -2.7708 -2.3274
C 1.0682 -1.9349 -3.2194
N 2.0959 -1.2267 -2.4655
C 1.5434 -0.2990 -1.4912
C 2.4868 -0.2153 -0.2873
S 1.4911 -1.4608 0.6248
C 0.3261 -0.8210 -0.6724
C -0.4819 0.3481 -0.1196
C -1.5192 -0.0391 0.9234
C -2.1806 1.1827 1.5691
C -1.1936 2.0598 2.2928
C -0.5515 1.5958 3.4427
C 0.3945 2.3761 4.0955
C 0.7154 3.6396 3.6075
C 0.0807 4.1146 2.4665
C -0.8658 3.3274 1.8160
C -0.5641 -1.8488 -1.3529
H -0.3303 -4.2634 -3.8227
H -1.4710 -2.9203 -3.7394
H -1.4895 -4.1692 -2.4956
H 0.7963 -3.4551 -1.7592
H 1.5595 -2.5646 -3.9627
H 0.4713 -1.1973 -3.7672
H 2.6398 -1.9204 -1.9633
H 1.3315 0.6525 -1.9889
H 2.4706 0.7448 0.2217
H 3.5123 -0.5136 -0.4906
H -0.9765 0.8417 -0.9657
H 0.2020 1.0811 0.3150
H -1.0313 -0.6369 1.6977
H -2.2935 -0.6639 0.4738
H -2.9474 0.8437 2.2686
H -2.6888 1.7694 0.8005
H -0.7924 0.6126 3.8271
H 0.8811 1.9998 4.9846
H 1.4521 4.2471 4.1137
H 0.3221 5.0953 2.0807
H -1.3556 3.7014 0.9256
H -1.0975 -2.4338 -0.5989
H -1.3294 -1.2982 -1.9154

### C[C@H]1CN[C@@H]2CS[C@@]2(CCCc2ccccc2)C1, C16H23NS

Rotational constants (GHz): 0.551, 0.253, 0.218

41
C[C@H]1CN[C@@H]2CS[C@@]2(CCCc2ccccc2)C1
C 0.6681 -0.4439 -3.4532
C 0.1101 0.1447 -2.1651
C 0.1229 1.6897 -2.2626
N -0.5829 2.4405 -1.2081
C -1.8758 1.8120 -1.0877
C -3.0082 2.2250 -0.1529
S -3.6619 0.4943 -0.2982
C -1.8504 0.3343 -0.6862
C -1.0968 0.0675 0.6163
C -1.1918 -1.3740 1.0954
C -0.4795 -1.5840 2.4356
C 0.9819 -1.2305 2.3614
C 1.4729 -0.0623 2.9419
C 2.8135 0.2912 2.8171
C 3.6855 -0.5240 2.1056
C 3.2093 -1.6964 1.5258
C 1.8697 -2.0438 1.6540
C -1.2911 -0.4363 -1.8662
H 0.0386 -0.1723 -4.3025
H 0.7082 -1.5319 -3.4002
H 1.6764 -0.0785 -3.6514
H 0.7755 -0.1463 -1.3473
H 1.1569 2.0327 -2.3036
H -0.3454 1.9723 -3.2107
H -0.0721 2.3718 -0.3353
H -2.3121 1.8393 -2.0903
H -3.6813 2.9962 -0.5131
H -2.7029 2.4315 0.8706
H -1.4856 0.7233 1.4000
H -0.0427 0.3258 0.4927
H -2.2426 -1.6556 1.1933
H -0.7457 -2.0415 0.3546
H -0.5898 -2.6265 2.7395
H -0.9623 -0.9738 3.2016
H 0.7974 0.5776 3.4960
H 3.1746 1.2016 3.2755
H 4.7271 -0.2529 2.0079
H 3.8827 -2.3408 0.9780
H 1.5073 -2.9594 1.2025
H -1.2158 -1.5120 -1.6992
H -1.9420 -0.2846 -2.7313

### O=CC[C@H](Br)c1ccncc1, C8H8BrNO

Rotational constants (GHz): 1.005, 0.602, 0.434

19
O=CC[C@H](Br)c1ccncc1
O 1.6375 1.1743 -1.7977
C 2.1656 1.1817 -0.7130
C 1.4270 1.4015 0.5824
C -0.0800 1.3628 0.3991
Br -0.9201 2.0943 2.0122
C -0.6034 -0.0162 0.1220
C -1.1687 -0.3173 -1.1102
C -1.5993 -1.6177 -1.3530
N -1.5028 -2.6099 -0.4674
C -0.9579 -2.3085 0.7156
C -0.4987 -1.0443 1.0556
H 3.2569 1.0483 -0.6167
H 1.7546 0.6578 1.3115
H 1.7438 2.3726 0.9717
H -0.3774 2.0387 -0.3959
H -1.2565 0.4391 -1.8769
H -2.0406 -1.8731 -2.3075
H -0.8896 -3.1209 1.4273
H -0.0903 -0.8630 2.0408